Calculated bond lengths and angles of CC(C)(C)c1cccc(Cl)c1F (gas phase, atoms numbered as in the SMILES, hydrogens last)

{"bond": "C1-C2", "length_angstrom": 1.534}
{"bond": "C2-C3", "length_angstrom": 1.528}
{"bond": "C2-C4", "length_angstrom": 1.534}
{"bond": "C2-C5", "length_angstrom": 1.526}
{"bond": "C5:C6", "length_angstrom": 1.396}
{"bond": "C6:C7", "length_angstrom": 1.391}
{"bond": "C7:C8", "length_angstrom": 1.385}
{"bond": "C8:C9", "length_angstrom": 1.388}
{"bond": "C9-Cl10", "length_angstrom": 1.722}
{"bond": "C9:C11", "length_angstrom": 1.388}
{"bond": "C11-F12", "length_angstrom": 1.341}
{"bond": "C11:C5", "length_angstrom": 1.397}

{"angle": "C1-C2-C3", "value_degrees": 107.8}
{"angle": "C1-C2-C4", "value_degrees": 110.2}
{"angle": "C1-C2-C5", "value_degrees": 109.9}
{"angle": "C3-C2-C4", "value_degrees": 107.8}
{"angle": "C3-C2-C5", "value_degrees": 111.3}
{"angle": "C4-C2-C5", "value_degrees": 109.9}
{"angle": "C2-C5-C6", "value_degrees": 122.7}
{"angle": "C2-C5-C11", "value_degrees": 121.3}
{"angle": "C6-C5-C11", "value_degrees": 116.0}
{"angle": "C5-C6-C7", "value_degrees": 122.1}
{"angle": "C6-C7-C8", "value_degrees": 120.5}
{"angle": "C7-C8-C9", "value_degrees": 118.8}
{"angle": "C8-C9-Cl10", "value_degrees": 120.4}
{"angle": "C8-C9-C11", "value_degrees": 120.0}